Bond strengths, calculated (gas phase, 298.15 K, ±0.6 kcal/mol):

CN(C)c1cccc(C=CCCO)c1

| bond | radicals formed | bond dissociation enthalpy (kcal/mol) |
| --- | --- | --- |
| C-N | [CH3] + C[N]c1cccc(C=CCCO)c1 | 69.9 |
| C-N | C[N]C + OCCC=Cc1c[c]ccc1 | 94.6 |
| C-C | CN(C)c1c[c]ccc1 + [CH]=CCCO | 116.7 |
| C-C | [CH]=Cc1cccc(N(C)C)c1 + [CH2]CO | 102.3 |
| C-C | [CH2]C=Cc1cccc(N(C)C)c1 + [CH2]O | 69.0 |
| C-O | [CH2]CC=Cc1cccc(N(C)C)c1 + [OH] | 95.7 |
| C-H | [CH2]N(C)c1cccc(C=CCCO)c1 + [H] | 90.2 |
| C-H | CN(C)c1[c]ccc(C=CCCO)c1 + [H] | 111.6 |
| C-H | CN(C)c1c[c]cc(C=CCCO)c1 + [H] | 112.2 |
| C-H | CN(C)c1cc[c]c(C=CCCO)c1 + [H] | 113.1 |
| C-H | CN(C)c1cccc([C]=CCCO)c1 + [H] | 104.4 |
| C-H | CN(C)c1cccc(C=[C]CCO)c1 + [H] | 108.1 |
| C-H | CN(C)c1cccc(C=C[CH]CO)c1 + [H] | 83.5 |
| C-H | CN(C)c1cccc(C=CC[CH]O)c1 + [H] | 94.8 |
| O-H | CN(C)c1cccc(C=CCC[O])c1 + [H] | 106.8 |
| C-H | CN(C)c1[c]c(C=CCCO)ccc1 + [H] | 111.2 |

CN(C)c1cccc(C=CCCl)c1

| bond | radicals formed | bond dissociation enthalpy (kcal/mol) |
| --- | --- | --- |
| C-N | [CH3] + C[N]c1cccc(C=CCCl)c1 | 70.3 |
| C-N | C[N]C + ClCC=Cc1c[c]ccc1 | 94.8 |
| C-C | CN(C)c1c[c]ccc1 + [CH]=CCCl | 117.1 |
| C-C | [CH]=Cc1cccc(N(C)C)c1 + [CH2]Cl | 99.5 |
| C-Cl | [CH2]C=Cc1cccc(N(C)C)c1 + [Cl] | 65.6 |
| C-H | [CH2]N(C)c1cccc(C=CCCl)c1 + [H] | 90.2 |
| C-H | CN(C)c1[c]ccc(C=CCCl)c1 + [H] | 111.4 |
| C-H | CN(C)c1c[c]cc(C=CCCl)c1 + [H] | 112.4 |
| C-H | CN(C)c1cc[c]c(C=CCCl)c1 + [H] | 114.1 |
| C-H | CN(C)c1cccc([C]=CCCl)c1 + [H] | 104.5 |
| C-H | CN(C)c1cccc(C=[C]CCl)c1 + [H] | 110.2 |
| C-H | CN(C)c1cccc(C=C[CH]Cl)c1 + [H] | 80.0 |
| C-H | CN(C)c1[c]c(C=CCCl)ccc1 + [H] | 110.8 |

CN(C)c1cccc(C=CCN)c1

| bond | radicals formed | bond dissociation enthalpy (kcal/mol) |
| --- | --- | --- |
| C-N | [CH3] + C[N]c1cccc(C=CCN)c1 | 69.6 |
| C-N | C[N]C + NCC=Cc1c[c]ccc1 | 94.4 |
| C-C | CN(C)c1c[c]ccc1 + [CH]=CCN | 116.3 |
| C-C | [CH]=Cc1cccc(N(C)C)c1 + [CH2]N | 93.5 |
| C-N | [CH2]C=Cc1cccc(N(C)C)c1 + [NH2] | 66.7 |
| C-H | [CH2]N(C)c1cccc(C=CCN)c1 + [H] | 90.0 |
| C-H | CN(C)c1[c]ccc(C=CCN)c1 + [H] | 111.3 |
| C-H | CN(C)c1c[c]cc(C=CCN)c1 + [H] | 112.2 |
| C-H | CN(C)c1cc[c]c(C=CCN)c1 + [H] | 113.9 |
| C-H | CN(C)c1cccc([C]=CCN)c1 + [H] | 103.5 |
| C-H | CN(C)c1cccc(C=[C]CN)c1 + [H] | 107.8 |
| C-H | CN(C)c1cccc(C=C[CH]N)c1 + [H] | 73.6 |
| N-H | CN(C)c1cccc(C=CC[NH])c1 + [H] | 100.5 |
| C-H | CN(C)c1[c]c(C=CCN)ccc1 + [H] | 110.8 |

CN(C)c1cccc(C=CCc2ccccc2)c1

| bond | radicals formed | bond dissociation enthalpy (kcal/mol) |
| --- | --- | --- |
| C-N | [CH3] + C[N]c1cccc(C=CCc2ccccc2)c1 | 69.5 |
| C-N | C[N]C + [c]1cccc(C=CCc2ccccc2)c1 | 94.3 |
| C-C | CN(C)c1c[c]ccc1 + [CH]=CCc1ccccc1 | 116.7 |
| C-C | [CH]=Cc1cccc(N(C)C)c1 + [CH2]c1ccccc1 | 88.9 |
| C-C | [CH2]C=Cc1cccc(N(C)C)c1 + [c]1ccccc1 | 84.1 |
| C-H | [CH2]N(C)c1cccc(C=CCc2ccccc2)c1 + [H] | 90.0 |
| C-H | CN(C)c1[c]ccc(C=CCc2ccccc2)c1 + [H] | 111.4 |
| C-H | CN(C)c1c[c]cc(C=CCc2ccccc2)c1 + [H] | 112.0 |
| C-H | CN(C)c1cc[c]c(C=CCc2ccccc2)c1 + [H] | 113.1 |
| C-H | CN(C)c1cccc([C]=CCc2ccccc2)c1 + [H] | 104.2 |
| C-H | CN(C)c1cccc(C=[C]Cc2ccccc2)c1 + [H] | 107.9 |
| C-H | CN(C)c1cccc(C=C[CH]c2ccccc2)c1 + [H] | 78.1 |
| C-H | CN(C)c1cccc(C=CCc2[c]cccc2)c1 + [H] | 112.7 |
| C-H | CN(C)c1cccc(C=CCc2c[c]ccc2)c1 + [H] | 112.4 |
| C-H | CN(C)c1cccc(C=CCc2cc[c]cc2)c1 + [H] | 112.8 |
| C-H | CN(C)c1[c]c(C=CCc2ccccc2)ccc1 + [H] | 110.2 |

COC(=O)C=Cc1cccc(N)c1

| bond | radicals formed | bond dissociation enthalpy (kcal/mol) |
| --- | --- | --- |
| C-O | [CH3] + Nc1cccc(C=CC([O])=O)c1 | 87.5 |
| C-O | C[O] + Nc1cccc(C=C[C]=O)c1 | 99.5 |
| C-C | CO[C]=O + [CH]=Cc1cccc(N)c1 | 106.7 |
| C-C | [CH]=CC(=O)OC + Nc1c[c]ccc1 | 118.9 |
| C-N | COC(=O)C=Cc1c[c]ccc1 + [NH2] | 104.4 |
| C-H | [CH2]OC(=O)C=Cc1cccc(N)c1 + [H] | 98.8 |
| C-H | COC(=O)[C]=Cc1cccc(N)c1 + [H] | 112.3 |
| C-H | COC(=O)C=[C]c1cccc(N)c1 + [H] | 105.7 |
| C-H | COC(=O)C=Cc1[c]ccc(N)c1 + [H] | 113.3 |
| C-H | COC(=O)C=Cc1c[c]cc(N)c1 + [H] | 112.6 |
| C-H | COC(=O)C=Cc1cc[c]c(N)c1 + [H] | 113.4 |
| N-H | COC(=O)C=Cc1cccc([NH])c1 + [H] | 91.6 |
| C-H | COC(=O)C=Cc1[c]c(N)ccc1 + [H] | 113.0 |

COC(=O)C=Cc1cccc(SC)c1

| bond | radicals formed | bond dissociation enthalpy (kcal/mol) |
| --- | --- | --- |
| C-O | [CH3] + CSc1cccc(C=CC([O])=O)c1 | 87.7 |
| C-O | C[O] + CSc1cccc(C=C[C]=O)c1 | 99.9 |
| C-C | CO[C]=O + [CH]=Cc1cccc(SC)c1 | 106.6 |
| C-C | [CH]=CC(=O)OC + CSc1c[c]ccc1 | 118.9 |
| C-S | COC(=O)C=Cc1c[c]ccc1 + C[S] | 86.5 |
| C-S | COC(=O)C=Cc1cccc([S])c1 + [CH3] | 68.0 |
| C-H | [CH2]OC(=O)C=Cc1cccc(SC)c1 + [H] | 98.8 |
| C-H | COC(=O)[C]=Cc1cccc(SC)c1 + [H] | 112.2 |
| C-H | COC(=O)C=[C]c1cccc(SC)c1 + [H] | 105.6 |
| C-H | COC(=O)C=Cc1[c]ccc(SC)c1 + [H] | 113.2 |
| C-H | COC(=O)C=Cc1c[c]cc(SC)c1 + [H] | 112.8 |
| C-H | COC(=O)C=Cc1cc[c]c(SC)c1 + [H] | 113.6 |
| C-H | [CH2]Sc1cccc(C=CC(=O)OC)c1 + [H] | 94.1 |
| C-H | COC(=O)C=Cc1[c]c(SC)ccc1 + [H] | 111.7 |

COC=Cc1cccc([SiH3])c1

| bond | radicals formed | bond dissociation enthalpy (kcal/mol) |
| --- | --- | --- |
| C-O | [CH3] + [O]C=Cc1cccc([SiH3])c1 | 55.4 |
| C-O | C[O] + [CH]=Cc1cccc([SiH3])c1 | 100.3 |
| C-C | [CH]=COC + [SiH3]c1c[c]ccc1 | 116.8 |
| C-Si | COC=Cc1c[c]ccc1 + [SiH3] | 97.7 |
| C-H | [CH2]OC=Cc1cccc([SiH3])c1 + [H] | 98.2 |
| C-H | CO[C]=Cc1cccc([SiH3])c1 + [H] | 109.3 |
| C-H | COC=[C]c1cccc([SiH3])c1 + [H] | 104.7 |
| C-H | COC=Cc1[c]ccc([SiH3])c1 + [H] | 111.5 |
| C-H | COC=Cc1c[c]cc([SiH3])c1 + [H] | 112.2 |
| C-H | COC=Cc1cc[c]c([SiH3])c1 + [H] | 111.8 |
| Si-H | COC=Cc1cccc([SiH2])c1 + [H] | 90.1 |
| C-H | COC=Cc1[c]c([SiH3])ccc1 + [H] | 110.2 |

COCC=Cc1cccc(B(O)O)c1

| bond | radicals formed | bond dissociation enthalpy (kcal/mol) |
| --- | --- | --- |
| C-O | [CH3] + [O]CC=Cc1cccc(B(O)O)c1 | 84.0 |
| C-O | C[O] + [CH2]C=Cc1cccc(B(O)O)c1 | 66.1 |
| C-C | [CH2]OC + [CH]=Cc1cccc(B(O)O)c1 | 97.2 |
| C-C | [CH]=CCOC + OB(O)c1c[c]ccc1 | 116.7 |
| C-B | COCC=Cc1c[c]ccc1 + O[B]O | 117.4 |
| B-O | COCC=Cc1cccc([B]O)c1 + [OH] | 148.4 |
| C-H | [CH2]OCC=Cc1cccc(B(O)O)c1 + [H] | 96.3 |
| C-H | CO[CH]C=Cc1cccc(B(O)O)c1 + [H] | 76.3 |
| C-H | COC[C]=Cc1cccc(B(O)O)c1 + [H] | 109.1 |
| C-H | COCC=[C]c1cccc(B(O)O)c1 + [H] | 104.0 |
| C-H | COCC=Cc1[c]ccc(B(O)O)c1 + [H] | 112.0 |
| C-H | COCC=Cc1c[c]cc(B(O)O)c1 + [H] | 112.5 |
| C-H | COCC=Cc1cc[c]c(B(O)O)c1 + [H] | 110.6 |
| O-H | COCC=Cc1cccc(B([O])O)c1 + [H] | 115.1 |
| C-H | COCC=Cc1[c]c(B(O)O)ccc1 + [H] | 109.9 |